Vibrations of Cl[C@@H]1CC[C@@H](c2ccco2)C1, C9H11ClO, calculated (isolated molecules, harmonic):

Frequencies (harmonic, cm-1): 31, 54, 95, 146, 191, 301, 346, 371, 406, 585, 609, 631, 681, 707, 744, 783, 816, 829, 876, 887, 901, 925, 952, 953, 975, 1020, 1031, 1076, 1086, 1103, 1169, 1184, 1191, 1216, 1240, 1273, 1286, 1294, 1311, 1325, 1341, 1348, 1372, 1422, 1480, 1491, 1506, 1555, 1646, 3046, 3054, 3077, 3088, 3120, 3128, 3131, 3133, 3256, 3267, 3292
Zero-point energy: 481 kJ/mol
Entropy at 298.15 K (vibrations below 60 cm^-1 counted as 60): 412.1 J/(mol K)
Rotational constants (GHz): 2.789, 0.490, 0.466